**Calculated proton affinities (isolated molecules, 298.15 K, from a machine-learned potential, ±0.6 kcal/mol)**

**C#CCC(=O)OC(C=C)c1ccc(Cl)cc1**

| ion formed | atom | proton affinity (kcal/mol) |
| --- | --- | --- |
| C#CCC(=[OH+])OC(C=C)c1ccc(Cl)cc1 | O | 204.0 |
| C#CCC(=O)[OH+]C(C=C)c1ccc(Cl)cc1 | O | 186.0 |

**CN(C)C(N)C(=O)NCS(C)(=O)=O**

| ion formed | atom | proton affinity (kcal/mol) |
| --- | --- | --- |
| C[NH+](C)C(N)C(=O)NCS(C)(=O)=O | N | 232.7 |
| CN(C)C([NH3+])C(=O)NCS(C)(=O)=O | N | 220.8 |
| CN(C)C(N)C(=[OH+])NCS(C)(=O)=O | O | 219.1 |